Conformers (computed, isolated molecules, atoms numbered as in the SMILES, hydrogens last, ±0.004 eV):

CCO[C@@H]1[C@@H]2[C@@H](CC[C@@H]1N)C[C@H](Cl)C[C@H]2Cl:

conformer,shape,ΔE (eV)
1,C1-C2-O3-C4 -179°; C2-O3-C4-C5 -132°; C8-C9-N10-H30 -175°; O3 on C4 equatorial; C15 on C5 equatorial; C11 on C6 equatorial; N10 on C9 axial; C4 on C5 equatorial; C7 on C6 equatorial; Cl13 on C12 axial; Cl16 on C15 equatorial,0.000
2,C1-C2-O3-C4 -76°; C2-O3-C4-C5 -120°; C8-C9-N10-H30 67°; O3 on C4 equatorial; C15 on C5 equatorial; C11 on C6 equatorial; N10 on C9 axial; C4 on C5 equatorial; C7 on C6 equatorial; Cl13 on C12 axial; Cl16 on C15 equatorial,0.045
3,C1-C2-O3-C4 -178°; C2-O3-C4-C5 -130°; C8-C9-N10-H30 -57°; O3 on C4 equatorial; C15 on C5 equatorial; C11 on C6 equatorial; N10 on C9 axial; C4 on C5 equatorial; C7 on C6 equatorial; Cl13 on C12 axial; Cl16 on C15 equatorial,0.049
4,C1-C2-O3-C4 80°; C2-O3-C4-C5 -145°; C8-C9-N10-H30 69°; O3 on C4 equatorial; C15 on C5 equatorial; C11 on C6 equatorial; N10 on C9 axial; C4 on C5 equatorial; C7 on C6 equatorial; Cl13 on C12 axial; Cl16 on C15 equatorial,0.058
5,C1-C2-O3-C4 -178°; C2-O3-C4-C5 -82°; C8-C9-N10-H30 56°,0.085

CCO[C@@H]1[C@@H]2[C@@H](CC[C@H]1N)C[C@@H](Cl)C[C@H]2Cl:

conformer,shape,ΔE (eV)
1,C1-C2-O3-C4 180°; C2-O3-C4-C5 -115°; C8-C9-N10-H30 178°; O3 on C4 equatorial; C15 on C5 equatorial; C11 on C6 equatorial; N10 on C9 equatorial; C4 on C5 equatorial; C7 on C6 equatorial; Cl13 on C12 equatorial; Cl16 on C15 equatorial,0.000
2,C1-C2-O3-C4 -175°; C2-O3-C4-C5 70°; C8-C9-N10-H30 164°; O3 on C4 equatorial; C15 on C5 equatorial; C11 on C6 equatorial; N10 on C9 equatorial; C4 on C5 equatorial; C7 on C6 equatorial; Cl13 on C12 equatorial; Cl16 on C15 equatorial,0.044
3,C1-C2-O3-C4 77°; C2-O3-C4-C5 -133°; C8-C9-N10-H30 -55°; O3 on C4 equatorial; C15 on C5 equatorial; C11 on C6 equatorial; N10 on C9 equatorial; C4 on C5 equatorial; C7 on C6 equatorial; Cl13 on C12 equatorial; Cl16 on C15 equatorial,0.073
4,C1-C2-O3-C4 -179°; C2-O3-C4-C5 -80°; C8-C9-N10-H30 -170°,0.100
5,C1-C2-O3-C4 -179°; C2-O3-C4-C5 -148°; C8-C9-N10-H30 -55°,0.111

CCO[C@@H]1[C@@H]2[C@@H](CC[C@H]1N)C[C@H](Cl)C[C@@H]2Cl:

conformer,shape,ΔE (eV)
1,C1-C2-O3-C4 179°; C2-O3-C4-C5 -118°; C8-C9-N10-H30 -174°,0.000
2,C1-C2-O3-C4 178°; C2-O3-C4-C5 -117°; C8-C9-N10-H30 178°,0.020
3,C1-C2-O3-C4 -82°; C2-O3-C4-C5 -105°; C8-C9-N10-H30 59°,0.053
4,C1-C2-O3-C4 88°; C2-O3-C4-C5 -137°; C8-C9-N10-H30 63°,0.085

CCC(=O)Nc1cccc(CO)c1:

conformer,shape,ΔE (eV)
1,C1-C2-C3-O4 -3°; C2-C3-N5-C6 177°; C3-N5-C6-C7 1°; C9-C10-C11-O12 141°; C10-C11-O12-H25 -58°,0.000
2,C1-C2-C3-O4 31°; C2-C3-N5-C6 -178°; C3-N5-C6-C7 3°; C9-C10-C11-O12 140°; C10-C11-O12-H25 -59°,0.002
3,C1-C2-C3-O4 -1°; C2-C3-N5-C6 179°; C3-N5-C6-C7 -179°; C9-C10-C11-O12 66°; C10-C11-O12-H25 55°,0.011
4,C1-C2-C3-O4 -13°; C2-C3-N5-C6 177°; C3-N5-C6-C7 4°; C9-C10-C11-O12 176°; C10-C11-O12-H25 179°,0.030
5,C1-C2-C3-O4 1°; C2-C3-N5-C6 -179°; C3-N5-C6-C7 172°; C9-C10-C11-O12 -150°; C10-C11-O12-H25 54°,0.033

C[C@@H]1CCC[C@@H]([C@H](CC[C@H]2CNCc3ncnnc32)[N+](=O)[O-])S1:

conformer,shape,ΔE (eV)
1,C5-C6-C7-C8 51°; C6-C7-C8-C9 -180°; C7-C8-C9-C10 -56°; C8-C9-C10-C11 -178°; C6-C7-N20-O21 -89°; C1 on C2 axial; C7 on C6 equatorial,0.000
2,C5-C6-C7-C8 179°; C6-C7-C8-C9 52°; C7-C8-C9-C10 65°; C8-C9-C10-C11 90°; C6-C7-N20-O21 83°; C1 on C2 axial; C7 on C6 equatorial,0.072
3,C5-C6-C7-C8 -57°; C6-C7-C8-C9 -175°; C7-C8-C9-C10 -178°; C8-C9-C10-C11 68°; C6-C7-N20-O21 -121°; C1 on C2 axial; C7 on C6 equatorial,0.073
4,C5-C6-C7-C8 180°; C6-C7-C8-C9 53°; C7-C8-C9-C10 67°; C8-C9-C10-C11 149°; C6-C7-N20-O21 81°; C1 on C2 axial; C7 on C6 equatorial,0.082
5,C5-C6-C7-C8 -57°; C6-C7-C8-C9 -171°; C7-C8-C9-C10 -171°; C8-C9-C10-C11 160°; C6-C7-N20-O21 58°; C1 on C2 axial; C7 on C6 equatorial,0.091

C[C@@H](Br)CS:

conformer,shape,ΔE (eV)
1,C1-C2-C4-S5 68°; C2-C4-S5-H12 -75°,0.000
2,C1-C2-C4-S5 66°; C2-C4-S5-H12 72°,0.001
3,C1-C2-C4-S5 170°; C2-C4-S5-H12 63°,0.004
4,C1-C2-C4-S5 -55°; C2-C4-S5-H12 -65°,0.015